**Conformers, calculated (gas phase, atoms numbered as in the SMILES, hydrogens last, machine-learned potential, ±0.1 kcal/mol)**

CCO[C@@H]1NC[C@]2(C(=O)O)NCSC[C@@H]2[C@@H]1OC(F)(F)F:

conformer	shape	ΔE (kcal/mol)
1	C1-C2-O3-C4 179°; C2-O3-C4-N5 -74°; C6-C7-C8-O9 78°; C7-C8-O10-H31 -5°; C15-C16-O17-C18 129°; hydrogen bond O10-H···N11 1.88 Å	0.00
2	C1-C2-O3-C4 178°; C2-O3-C4-N5 -72°; C6-C7-C8-O9 6°; C7-C8-O10-H31 179°; C15-C16-O17-C18 113°; O3 on C4 axial; C8 on C7 axial; N11 on C7 equatorial; C14 on C15 axial; O17 on C16 equatorial; C6 on C7 axial; C8 on C7 equatorial; C16 on C15 equatorial; hydrogen bond N5-H···O9 2.29 Å	0.20
3	C1-C2-O3-C4 178°; C2-O3-C4-N5 -72°; C6-C7-C8-O9 178°; C7-C8-O10-H31 -177°; C15-C16-O17-C18 161°; O3 on C4 axial; C8 on C7 axial; N11 on C7 equatorial; C14 on C15 axial; O17 on C16 equatorial; C6 on C7 axial; C8 on C7 equatorial; C16 on C15 equatorial	1.74
4	C1-C2-O3-C4 105°; C2-O3-C4-N5 -67°; C6-C7-C8-O9 -178°; C7-C8-O10-H31 -177°; C15-C16-O17-C18 132°; O3 on C4 axial; C8 on C7 axial; N11 on C7 equatorial; C14 on C15 axial; O17 on C16 equatorial; C6 on C7 axial; C8 on C7 equatorial; C16 on C15 equatorial	2.80
5	C1-C2-O3-C4 178°; C2-O3-C4-N5 -84°; C6-C7-C8-O9 87°; C7-C8-O10-H31 -8°; C15-C16-O17-C18 153°; hydrogen bond O10-H···N11 1.95 Å	8.89

CCO[C@@H]1NC[C@@H]2C[C@@H]2[C@@H]1C(=O)CC1CC1:

conformer	shape	ΔE (kcal/mol)
1	C1-C2-O3-C4 -179°; C2-O3-C4-N5 -65°; C9-C10-C11-O12 -62°; C10-C11-C13-C14 -176°; C11-C13-C14-C15 88°; hydrogen bond N5-H···O12 2.29 Å	0.00
2	C1-C2-O3-C4 -81°; C2-O3-C4-N5 -66°; C9-C10-C11-O12 -57°; C10-C11-C13-C14 173°; C11-C13-C14-C15 -154°	0.88
3	C1-C2-O3-C4 -85°; C2-O3-C4-N5 -83°; C9-C10-C11-O12 166°; C10-C11-C13-C14 -175°; C11-C13-C14-C15 88°	1.27
4	C1-C2-O3-C4 -176°; C2-O3-C4-N5 -67°; C9-C10-C11-O12 156°; C10-C11-C13-C14 177°; C11-C13-C14-C15 -161°	1.59
5	C1-C2-O3-C4 -73°; C2-O3-C4-N5 -61°; C9-C10-C11-O12 -72°; C10-C11-C13-C14 74°; C11-C13-C14-C15 78°; hydrogen bond N5-H···O12 2.27 Å	1.64

CCO[C@@H]1NC[C@@H]2C[C@@H]2[C@H]1C(=O)CC1CC1:

conformer	shape	ΔE (kcal/mol)
1	C1-C2-O3-C4 -180°; C2-O3-C4-N5 -69°; C9-C10-C11-O12 40°; C10-C11-C13-C14 -165°; C11-C13-C14-C15 154°	0.00
2	C1-C2-O3-C4 179°; C2-O3-C4-N5 -70°; C9-C10-C11-O12 45°; C10-C11-C13-C14 72°; C11-C13-C14-C15 146°	0.71
3	C1-C2-O3-C4 -84°; C2-O3-C4-N5 -71°; C9-C10-C11-O12 46°; C10-C11-C13-C14 -171°; C11-C13-C14-C15 158°	0.80
4	C1-C2-O3-C4 177°; C2-O3-C4-N5 -73°; C9-C10-C11-O12 65°; C10-C11-C13-C14 -79°; C11-C13-C14-C15 -82°	1.31
5	C1-C2-O3-C4 180°; C2-O3-C4-N5 -71°; C9-C10-C11-O12 64°; C10-C11-C13-C14 -49°; C11-C13-C14-C15 165°	1.56

CCO[C@@H]1NC[C@@H]2C[C@H]2[C@H]1C(=O)CC1CC1:

conformer	shape	ΔE (kcal/mol)
1	C1-C2-O3-C4 -178°; C2-O3-C4-N5 -71°; C9-C10-C11-O12 88°; C10-C11-C13-C14 162°; C11-C13-C14-C15 -157°	0.00
2	C1-C2-O3-C4 -177°; C2-O3-C4-N5 -71°; C9-C10-C11-O12 86°; C10-C11-C13-C14 176°; C11-C13-C14-C15 88°	0.45
3	C1-C2-O3-C4 -84°; C2-O3-C4-N5 -77°; C9-C10-C11-O12 85°; C10-C11-C13-C14 176°; C11-C13-C14-C15 86°	1.03
4	C1-C2-O3-C4 -169°; C2-O3-C4-N5 -77°; C9-C10-C11-O12 90°; C10-C11-C13-C14 158°; C11-C13-C14-C15 -88°	1.92
5	C1-C2-O3-C4 174°; C2-O3-C4-N5 -168°; C9-C10-C11-O12 80°; C10-C11-C13-C14 66°; C11-C13-C14-C15 80°	2.42

CCO[C@@H]1NCC[C@H](CN2C[C@@H](F)c3c[nH]nc32)N1:

conformer	shape	ΔE (kcal/mol)
1	C1-C2-O3-C4 180°; C2-O3-C4-N5 -70°; C7-C8-C9-N10 -67°; C8-C9-N10-C11 -118°; O3 on C4 equatorial; C9 on C8 equatorial	0.00
2	C1-C2-O3-C4 166°; C2-O3-C4-N5 55°; C7-C8-C9-N10 179°; C8-C9-N10-C11 -73°; O3 on C4 equatorial; C9 on C8 equatorial	0.34
3	C1-C2-O3-C4 175°; C2-O3-C4-N5 59°; C7-C8-C9-N10 66°; C8-C9-N10-C11 -158°; O3 on C4 equatorial; C9 on C8 equatorial	0.59
4	C1-C2-O3-C4 -179°; C2-O3-C4-N5 -168°; C7-C8-C9-N10 62°; C8-C9-N10-C11 118°; O3 on C4 equatorial; C9 on C8 equatorial	1.40
5	C1-C2-O3-C4 -169°; C2-O3-C4-N5 65°; C7-C8-C9-N10 -173°; C8-C9-N10-C11 110°; O3 on C4 equatorial; C9 on C8 equatorial	1.52

CCO[C@@H]1NCC[C@@](F)(C(=O)OCF)C[C@@H](O)[C@@H]1Cl:

conformer	shape	ΔE (kcal/mol)
1	C1-C2-O3-C4 -71°; C2-O3-C4-N5 -68°; C7-C8-C10-O11 94°; C8-C10-O12-C13 175°; C10-O12-C13-F14 -81°; hydrogen bond O17-H···O11 1.92 Å	0.00
2	C1-C2-O3-C4 167°; C2-O3-C4-N5 -179°; C7-C8-C10-O11 88°; C8-C10-O12-C13 180°; C10-O12-C13-F14 81°; hydrogen bond O17-H···O11 1.89 Å	0.02
3	C1-C2-O3-C4 112°; C2-O3-C4-N5 -56°; C7-C8-C10-O11 95°; C8-C10-O12-C13 178°; C10-O12-C13-F14 -180°; hydrogen bond O17-H···O11 1.91 Å	1.45
4	C1-C2-O3-C4 -177°; C2-O3-C4-N5 -71°; C7-C8-C10-O11 68°; C8-C10-O12-C13 177°; C10-O12-C13-F14 -83°	1.70
5	C1-C2-O3-C4 71°; C2-O3-C4-N5 -102°; C7-C8-C10-O11 43°; C8-C10-O12-C13 -174°; C10-O12-C13-F14 82°	3.67